Conformers, calculated (isolated molecules, atoms numbered as in the SMILES, hydrogens last, ±0.4 kJ/mol):

**N#CCN[C@H](Oc1ccccc1)C(=O)O**

| conformer | shape | relative energy (kJ/mol) |
| --- | --- | --- |
| 1 | C2-C3-N4-C5 -64°; C3-N4-C5-O6 -53°; N4-C5-O6-C7 150°; C5-O6-C7-C8 -58°; N4-C5-C13-O14 29° | 0.0 |
| 2 | C2-C3-N4-C5 72°; C3-N4-C5-O6 -65°; N4-C5-O6-C7 144°; C5-O6-C7-C8 -151°; N4-C5-C13-O14 -131° | 0.8 |
| 3 | C2-C3-N4-C5 -178°; C3-N4-C5-O6 -63°; N4-C5-O6-C7 158°; C5-O6-C7-C8 13°; N4-C5-C13-O14 -123° | 2.8 |
| 4 | C2-C3-N4-C5 71°; C3-N4-C5-O6 -171°; N4-C5-O6-C7 80°; C5-O6-C7-C8 174°; N4-C5-C13-O14 11° | 5.0 |
| 5 | C2-C3-N4-C5 -58°; C3-N4-C5-O6 -74°; N4-C5-O6-C7 -55°; C5-O6-C7-C8 -15°; N4-C5-C13-O14 -26° | 5.2 |

**N#CN[C@H](Br)C(=O)O**

| conformer | shape | relative energy (kJ/mol) |
| --- | --- | --- |
| 1 | C2-N3-C4-Br5 -65°; N3-C4-C6-O7 24°; C4-C6-O8-H11 -177° | 0.0 |
| 2 | C2-N3-C4-Br5 -71°; N3-C4-C6-O7 -141°; C4-C6-O8-H11 179° | 7.3 |
| 3 | C2-N3-C4-Br5 -63°; N3-C4-C6-O7 5°; C4-C6-O8-H11 -13° | 16.7 |
| 4 | C2-N3-C4-Br5 58°; N3-C4-C6-O7 1°; C4-C6-O8-H11 179° | 26.1 |

**N#CN[C@H](C(=O)O)c1ccc(F)cc1**

| conformer | shape | relative energy (kJ/mol) |
| --- | --- | --- |
| 1 | C2-N3-C4-C5 170°; N3-C4-C5-O6 -25°; C4-C5-O7-H17 176°; N3-C4-C8-C9 -119° | 0.0 |
| 2 | C2-N3-C4-C5 -162°; N3-C4-C5-O6 1°; C4-C5-O7-H17 -179°; N3-C4-C8-C9 44° | 0.6 |
| 3 | C2-N3-C4-C5 -70°; N3-C4-C5-O6 -27°; C4-C5-O7-H17 177°; N3-C4-C8-C9 -103° | 5.1 |
| 4 | C2-N3-C4-C5 -66°; N3-C4-C5-O6 -26°; C4-C5-O7-H17 177°; N3-C4-C8-C9 -126° | 10.6 |

**N#CN[C@H](C(=O)O)c1ccc(N)cc1**

| conformer | shape | relative energy (kJ/mol) |
| --- | --- | --- |
| 1 | C2-N3-C4-C5 -163°; N3-C4-C5-O6 0°; C4-C5-O7-H17 -180°; N3-C4-C8-C9 -137°; C10-C11-N12-H20 26° | 0.0 |
| 2 | C2-N3-C4-C5 -163°; N3-C4-C5-O6 0°; C4-C5-O7-H17 -179°; N3-C4-C8-C9 47°; C10-C11-N12-H20 26° | 0.9 |
| 3 | C2-N3-C4-C5 -67°; N3-C4-C5-O6 -28°; C4-C5-O7-H17 177°; N3-C4-C8-C9 -103°; C10-C11-N12-H20 25° | 3.4 |
| 4 | C2-N3-C4-C5 -166°; N3-C4-C5-O6 22°; C4-C5-O7-H17 11°; N3-C4-C8-C9 -133°; C10-C11-N12-H20 24° | 6.7 |